Electron affinities of radicals (calculated, gas phase, 298.15 K, machine-learned potential, ±0.5 kcal/mol)

radical	anion	electron affinity (kcal/mol)
[CH2]C(=O)NCC(O)CCO	[CH2-]C(=O)NCC(O)CCO	52.7
CC(=O)[N]CC(O)CCO	CC(=O)[N-]CC(O)CCO	73.1
CC(=O)NCC([O])CCO	CC(=O)NCC([O-])CCO	69.2
[CH2]C(=O)OC=[N+]=[N-]	[CH2-]C(=O)OC=[N+]=[N-]	52.4
[CH2]C(=O)CC=Cc1cccc(C)c1	[CH2-]C(=O)CC=Cc1cccc(C)c1	48.7
CC(=O)[CH]C=Cc1cccc(C)c1	CC(=O)[CH-]C=Cc1cccc(C)c1	45.5
[CH2]S(=O)(=O)c1ncc(CO)cn1	[CH2-]S(=O)(=O)c1ncc(CO)cn1	58.0
CS(=O)(=O)c1ncc(C[O])cn1	CS(=O)(=O)c1ncc(C[O-])cn1	68.8
[CH2]S(=O)(=O)CP(=O)(O)O	[CH2-]S(=O)(=O)CP(=O)(O)O	66.7
CS(=O)(=O)[CH]P(=O)(O)O	CS(=O)(=O)[CH-]P(=O)(O)O	78.6
CS(=O)(=O)CP([O])(=O)O	CS(=O)(=O)CP(=O)([O-])O	112.9
O=C[C]1CCCCC1C=O	O=C[C-]1CCCCC1C=O	48.6
[CH2]C(=O)NC1CC(=O)OC1=O	[CH2-]C(=O)NC1CC(=O)OC1=O	53.3
CC(=O)[N]C1CC(=O)OC1=O	CC(=O)[N-]C1CC(=O)OC1=O	82.4
CC(=O)N[C]1CC(=O)OC1=O	CC(=O)N[C-]1CC(=O)OC1=O	56.6
CC(=O)NC1[CH]C(=O)OC1=O	CC(=O)NC1[CH-]C(=O)OC1=O	69.4
[CH2]C(=O)c1ncc(N)cn1	[CH2-]C(=O)c1ncc(N)cn1	42.0
CC(=O)c1ncc([NH])cn1	CC(=O)c1ncc([NH-])cn1	63.3